**Electron affinities of radicals, computed (isolated molecules, 298.15 K, from a machine-learned potential, ±0.6 kcal/mol)**

radical: anion, electron affinity (kcal/mol)
- [O]N=CCB(O)O: [O-]N=CCB(O)O, 50.7
- [O]B(O)CC=NO: [O-]B(O)CC=NO, 85.0
- [O]C(=O)Cc1ccc(C(F)(F)F)cc1: O=C([O-])Cc1ccc(C(F)(F)F)cc1, 88.5
- O=C(O)[CH]c1ccc(C(F)(F)F)cc1: O=C(O)[CH-]c1ccc(C(F)(F)F)cc1, 58.5
- [CH2]S(=O)(=O)CC(=O)C=CCC(N)=O: [CH2-]S(=O)(=O)CC(=O)C=CCC(N)=O, 67.9
- CS(=O)(=O)[CH]C(=O)C=CCC(N)=O: CS(=O)(=O)[CH-]C(=O)C=CCC(N)=O, 87.1
- CS(=O)(=O)CC(=O)C=C[CH]C(N)=O: CS(=O)(=O)CC(=O)C=C[CH-]C(N)=O, 68.9
- CS(=O)(=O)CC(=O)C=CCC([NH])=O: CS(=O)(=O)CC(=O)C=CCC([NH-])=O, 76.9